Vibrations of CC(=O)N(c1ncc[nH]1)[C@H](C)NC(=O)n1ccnc1, C11H14N6O2, calculated (isolated molecules, harmonic):

Vibrational wavenumbers, cm⁻¹: 23, 28, 50, 65, 84, 100, 124, 152, 171, 203, 219, 237, 253, 264, 302, 348, 353, 402, 408, 491, 512, 559, 597, 601, 610, 624, 644, 660, 689, 716, 720, 725, 758, 779, 855, 864, 866, 888, 889, 908, 941, 945, 999, 1025, 1042, 1066, 1067, 1088, 1096, 1128, 1128, 1156, 1170, 1181, 1197, 1230, 1267, 1297, 1312, 1346, 1352, 1362, 1382, 1404, 1415, 1422, 1440, 1491, 1493, 1504, 1511, 1520, 1523, 1547, 1551, 1568, 1592, 1719, 1774, 3050, 3056, 3127, 3136, 3157, 3175, 3195, 3263, 3268, 3283, 3290, 3296, 3526, 3591
Zero-point energy: 7.154 eV
Entropy at 298.15 K (vibrations below 60 cm^-1 counted as 60): 553.5 J/(mol K)
Rotational constants (GHz): 0.565, 0.275, 0.227